Enthalpies of homolysis, calculated (gas phase, 298.15 K, some bonds left out, ±0.03 eV)

Cc1c[nH]c(C=O)n1

bond: radicals formed; enthalpy of homolysis (eV)
C-H: Cc1[c][nH]c(C=O)n1 + [H]; 5.210
C-C: [CH3] + O=Cc1n[c]c[nH]1; 4.769
C-C: Cc1c[nH][c]n1 + [CH]=O; 4.591
C-H: Cc1c[nH]c([C]=O)n1 + [H]; 4.083
C-H: [CH2]c1c[nH]c(C=O)n1 + [H]; 3.980

C=CC=C(C(=O)B(O)O)c1ccc(Cl)cc1

B-O: C=CC=C(C(=O)[B]O)c1ccc(Cl)cc1 + [OH]; 6.444
C-C: [CH]=C + [CH]=C(C(=O)B(O)O)c1ccc(Cl)cc1; 4.996
C-H: C=CC=C(C(=O)B(O)O)c1[c]cc(Cl)cc1 + [H]; 4.909
C-H: C=CC=C(C(=O)B(O)O)c1c[c]c(Cl)cc1 + [H]; 4.866
C-C: C=CC=[C]C(=O)B(O)O + Clc1cc[c]cc1; 4.805
C-H: [CH]=CC=C(C(=O)B(O)O)c1ccc(Cl)cc1 + [H]; 4.762
O-H: C=CC=C(C(=O)B([O])O)c1ccc(Cl)cc1 + [H]; 4.743
C-H: C=C[C]=C(C(=O)B(O)O)c1ccc(Cl)cc1 + [H]; 4.372
C-Cl: C=CC=C(C(=O)B(O)O)c1cc[c]cc1 + [Cl]; 4.210
C-H: C=[C]C=C(C(=O)B(O)O)c1ccc(Cl)cc1 + [H]; 4.040
C-B: C=CC=C([C]=O)c1ccc(Cl)cc1 + O[B]O; 3.898
C-C: C=CC=[C]c1ccc(Cl)cc1 + O=[C]B(O)O; 3.602

COC(=O)COc1cccc(CN)c1

C-H: COC(=O)COc1cc[c]c(CN)c1 + [H]; 4.925
C-H: COC(=O)COc1[c]ccc(CN)c1 + [H]; 4.896
C-H: COC(=O)COc1c[c]cc(CN)c1 + [H]; 4.883
C-H: COC(=O)COc1[c]c(CN)ccc1 + [H]; 4.868
C-O: COC(=O)C[O] + NCc1c[c]ccc1; 4.455
N-H: COC(=O)COc1cccc(C[NH])c1 + [H]; 4.332
C-H: [CH2]OC(=O)COc1cccc(CN)c1 + [H]; 4.322
C-O: C[O] + NCc1cccc(OC[C]=O)c1; 4.314
C-C: COC(=O)COc1c[c]ccc1 + [CH2]N; 4.142
C-H: COC(=O)[CH]Oc1cccc(CN)c1 + [H]; 3.878
C-O: [CH3] + NCc1cccc(OCC([O])=O)c1; 3.846
C-C: CO[C]=O + [CH2]Oc1cccc(CN)c1; 3.829
C-H: COC(=O)COc1cccc([CH]N)c1 + [H]; 3.484
C-N: [CH2]c1cccc(OCC(=O)OC)c1 + [NH2]; 3.177
C-O: [CH2]C(=O)OC + NCc1cccc([O])c1; 2.573